Bond strengths (computed, gas phase, 298.15 K, some bonds left out, machine-learned potential, ±2 kJ/mol)

CCC(O)C=CC=O

| bond | radicals formed | bond dissociation enthalpy (kJ/mol) |
| --- | --- | --- |
| C-C | [CH3] (methyl radical) + [CH2]C(O)C=CC=O | 379.8 |
| C-C | [CH2]C (ethyl radical) + O=CC=C[CH]O | 246.0 |
| C-O | CC[CH]C=CC=O + [OH] (hydroxyl radical) | 327.1 |
| C-C | CC[CH]O + [CH]=CC=O | 415.2 |
| C-C | [CH]=CC(O)CC + [CH]=O (formyl radical) | 407.1 |
| C-H | [CH2]CC(O)C=CC=O + [H] (hydrogen atom) | 422.9 |
| C-H | C[CH]C(O)C=CC=O + [H] (hydrogen atom) | 417.4 |
| C-H | CC[C](O)C=CC=O + [H] (hydrogen atom) | 275.9 |
| O-H | CCC([O])C=CC=O + [H] (hydrogen atom) | 446.6 |
| C-H | CCC(O)[C]=CC=O + [H] (hydrogen atom) | 453.2 |
| C-H | CCC(O)C=[C]C=O + [H] (hydrogen atom) | 463.5 |
| C-H | CCC(O)C=C[C]=O + [H] (hydrogen atom) | 379.1 |

CC(=O)NC1CCCC1Br

| bond | radicals formed | bond dissociation enthalpy (kJ/mol) |
| --- | --- | --- |
| C-C | [CH3] (methyl radical) + O=[C]NC1CCCC1Br | 372.6 |
| C-N | C[C]=O (acetyl radical) + [NH]C1CCCC1Br | 406.6 |
| C-N | CC([NH])=O + BrC1[CH]CCC1 | 382.6 |
| C-Br | CC(=O)NC1[CH]CCC1 + [Br] (bromine atom) | 295.6 |
| C-H | [CH2]C(=O)NC1CCCC1Br + [H] (hydrogen atom) | 411.9 |
| N-H | CC(=O)[N]C1CCCC1Br + [H] (hydrogen atom) | 453.9 |
| C-H | CC(=O)N[C]1CCCC1Br + [H] (hydrogen atom) | 366.8 |
| C-H | CC(=O)NC1[CH]CCC1Br + [H] (hydrogen atom) | 407.8 |
| C-H | CC(=O)NC1C[CH]CC1Br + [H] (hydrogen atom) | 406.6 |
| C-H | CC(=O)NC1CC[CH]C1Br + [H] (hydrogen atom) | 392.5 |
| C-H | CC(=O)NC1CCC[C]1Br + [H] (hydrogen atom) | 408.6 |

COc1ccc2ccc(OC)nc2c1

| bond | radicals formed | bond dissociation enthalpy (kJ/mol) |
| --- | --- | --- |
| C-O | [CH3] (methyl radical) + COc1ccc2ccc([O])cc2n1 | 274.0 |
| C-O | C[O] (methoxy radical) + COc1ccc2cc[c]cc2n1 | 430.9 |
| C-O | COc1ccc2cc[c]nc2c1 + C[O] (methoxy radical) | 438.2 |
| C-O | COc1ccc2ccc([O])nc2c1 + [CH3] (methyl radical) | 309.3 |
| C-H | [CH2]Oc1ccc2ccc(OC)nc2c1 + [H] (hydrogen atom) | 410.3 |
| C-H | COc1[c]cc2ccc(OC)nc2c1 + [H] (hydrogen atom) | 478.7 |
| C-H | COc1c[c]c2ccc(OC)nc2c1 + [H] (hydrogen atom) | 472.3 |
| C-H | COc1ccc2[c]cc(OC)nc2c1 + [H] (hydrogen atom) | 471.8 |
| C-H | COc1ccc2c[c]c(OC)nc2c1 + [H] (hydrogen atom) | 480.4 |
| C-H | [CH2]Oc1ccc2ccc(OC)cc2n1 + [H] (hydrogen atom) | 411.7 |
| C-H | COc1[c]c2nc(OC)ccc2cc1 + [H] (hydrogen atom) | 481.3 |

N=C(CS)OCB(O)O

| bond | radicals formed | bond dissociation enthalpy (kJ/mol) |
| --- | --- | --- |
| C-C | N=[C]OCB(O)O + [CH2]S | 366.7 |
| C-S | [CH2]C(=N)OCB(O)O + [SH] (sulfanyl radical) | 283.1 |
| C-O | N=[C]CS + [O]CB(O)O | 404.8 |
| C-O | N=C([O])CS + [CH2]B(O)O | 315.9 |
| C-B | [CH2]OC(=N)CS + O[B]O | 428.0 |
| B-O | N=C(CS)OC[B]O + [OH] (hydroxyl radical) | 627.9 |
| N-H | [N]=C(CS)OCB(O)O + [H] (hydrogen atom) | 413.6 |
| C-H | N=C([CH]S)OCB(O)O + [H] (hydrogen atom) | 367.1 |
| S-H | N=C(C[S])OCB(O)O + [H] (hydrogen atom) | 367.5 |
| C-H | N=C(CS)O[CH]B(O)O + [H] (hydrogen atom) | 389.3 |
| O-H | N=C(CS)OCB([O])O + [H] (hydrogen atom) | 490.8 |

CC(=O)CN1C(=O)CC(=O)NC1=O

| bond | radicals formed | bond dissociation enthalpy (kJ/mol) |
| --- | --- | --- |
| C-C | [CH3] (methyl radical) + O=[C]CN1C(=O)CC(=O)NC1=O | 365.0 |
| C-C | C[C]=O (acetyl radical) + [CH2]N1C(=O)CC(=O)NC1=O | 339.3 |
| C-N | [CH2]C(C)=O + O=C1CC(=O)NC(=O)[N]1 | 422.9 |
| C-H | [CH2]C(=O)CN1C(=O)CC(=O)NC1=O + [H] (hydrogen atom) | 405.2 |
| C-H | CC(=O)[CH]N1C(=O)CC(=O)NC1=O + [H] (hydrogen atom) | 399.5 |
| C-H | CC(=O)CN1C(=O)[CH]C(=O)NC1=O + [H] (hydrogen atom) | 384.0 |
| N-H | CC(=O)CN1C(=O)CC(=O)[N]C1=O + [H] (hydrogen atom) | 500.7 |

CCc1c[nH]c(NC(C)=O)n1

| bond | radicals formed | bond dissociation enthalpy (kJ/mol) |
| --- | --- | --- |
| C-C | [CH3] (methyl radical) + [CH2]c1c[nH]c(NC(C)=O)n1 | 327.2 |
| C-C | [CH2]C (ethyl radical) + CC(=O)Nc1n[c]c[nH]1 | 456.5 |
| C-N | CCc1c[nH][c]n1 + CC([NH])=O | 504.2 |
| C-N | CCc1c[nH]c([NH])n1 + C[C]=O (acetyl radical) | 336.1 |
| C-C | CCc1c[nH]c(N[C]=O)n1 + [CH3] (methyl radical) | 381.2 |
| C-H | [CH2]Cc1c[nH]c(NC(C)=O)n1 + [H] (hydrogen atom) | 425.7 |
| C-H | C[CH]c1c[nH]c(NC(C)=O)n1 + [H] (hydrogen atom) | 368.4 |
| C-H | CCc1[c][nH]c(NC(C)=O)n1 + [H] (hydrogen atom) | 505.0 |
| N-H | CCC1=C[N]C(NC(C)=O)=N1 + [H] (hydrogen atom) | 369.5 |
| N-H | CCc1c[nH]c([N]C(C)=O)n1 + [H] (hydrogen atom) | 382.4 |
| C-H | [CH2]C(=O)Nc1nc(CC)c[nH]1 + [H] (hydrogen atom) | 408.4 |

COC(=O)CNc1cccc(Br)c1

| bond | radicals formed | bond dissociation enthalpy (kJ/mol) |
| --- | --- | --- |
| C-O | C[O] (methoxy radical) + O=[C]CNc1cccc(Br)c1 | 427.7 |
| C-C | CO[C]=O + [CH2]Nc1cccc(Br)c1 | 356.4 |
| C-N | [CH2]C(=O)OC + [NH]c1cccc(Br)c1 | 295.5 |
| C-N | COC(=O)C[NH] + Brc1c[c]ccc1 | 424.6 |
| C-Br | COC(=O)CNc1c[c]ccc1 + [Br] (bromine atom) | 344.7 |
| C-H | [CH2]OC(=O)CNc1cccc(Br)c1 + [H] (hydrogen atom) | 418.3 |
| C-H | COC(=O)[CH]Nc1cccc(Br)c1 + [H] (hydrogen atom) | 334.0 |
| N-H | COC(=O)C[N]c1cccc(Br)c1 + [H] (hydrogen atom) | 388.9 |
| C-H | COC(=O)CNc1[c]ccc(Br)c1 + [H] (hydrogen atom) | 475.3 |
| C-H | COC(=O)CNc1c[c]cc(Br)c1 + [H] (hydrogen atom) | 470.8 |
| C-H | COC(=O)CNc1cc[c]c(Br)c1 + [H] (hydrogen atom) | 481.8 |
| C-H | COC(=O)CNc1[c]c(Br)ccc1 + [H] (hydrogen atom) | 477.2 |

CC(C)(C)CC=Cc1cccc(O)c1

| bond | radicals formed | bond dissociation enthalpy (kJ/mol) |
| --- | --- | --- |
| C-C | [CH3] (methyl radical) + C[C](C)CC=Cc1cccc(O)c1 | 366.6 |
| C-C | C[C](C)C (tert-butyl radical) + [CH2]C=Cc1cccc(O)c1 | 284.4 |
| C-C | [CH2]C(C)(C)C + [CH]=Cc1cccc(O)c1 | 424.8 |
| C-C | [CH]=CCC(C)(C)C + Oc1c[c]ccc1 | 489.2 |
| C-O | CC(C)(C)CC=Cc1c[c]ccc1 + [OH] (hydroxyl radical) | 465.8 |
| C-H | [CH2]C(C)(C)CC=Cc1cccc(O)c1 + [H] (hydrogen atom) | 427.4 |
| C-H | CC(C)(C)[CH]C=Cc1cccc(O)c1 + [H] (hydrogen atom) | 339.3 |
| C-H | CC(C)(C)C[C]=Cc1cccc(O)c1 + [H] (hydrogen atom) | 447.7 |
| C-H | CC(C)(C)CC=[C]c1cccc(O)c1 + [H] (hydrogen atom) | 434.6 |
| C-H | CC(C)(C)CC=Cc1[c]ccc(O)c1 + [H] (hydrogen atom) | 473.0 |
| C-H | CC(C)(C)CC=Cc1c[c]cc(O)c1 + [H] (hydrogen atom) | 471.1 |
| C-H | CC(C)(C)CC=Cc1cc[c]c(O)c1 + [H] (hydrogen atom) | 475.1 |
| O-H | CC(C)(C)CC=Cc1cccc([O])c1 + [H] (hydrogen atom) | 367.0 |
| C-H | CC(C)(C)CC=Cc1[c]c(O)ccc1 + [H] (hydrogen atom) | 471.5 |